# Bonds broken and formed (calculated, isolated molecules, 298.15 K, bond dissociation enthalpies in kJ/mol, ±2 kJ/mol)

CCC(N)C(=O)NCF + [H][H] → CC(N)C(=O)NCF + C
Broken: C-C in CCC(N)C(=O)NCF 376.6, H-H in [H][H] 435.4
Formed: C-H in CC(N)C(=O)NCF 428.0, C-H in C 438.0
ΔH = 812.0 - 866.0 = -54.0 kJ/mol